Effects of one substituent, calculated (gas phase, 298.15 K, from a machine-learned potential, ±0.5 kcal/mol)

**Bond dissociation enthalpy**

| substituent | molecule | product | bond dissociation enthalpy (kcal/mol) |
| --- | --- | --- | --- |
| tert-butyl | CC(C)(C)NCC(=O)O | CC(C)(C)N[CH]C(=O)O + [H] | 78.3 |
| phenyl | O=C(O)CNc1ccccc1 | O=C(O)[CH]Nc1ccccc1 + [H] | 78.3 |
| benzyl | O=C(O)CNCc1ccccc1 | O=C(O)[CH]NCc1ccccc1 + [H] | 79.9 |
| 2-hydroxyethyl | O=C(O)CNCCO | O=C(O)[CH]NCCO + [H] | 82.2 |
| cyanomethyl | N#CCNCC(=O)O | N#CCN[CH]C(=O)O + [H] | 82.3 |
| acetyl | CC(=O)NCC(=O)O | CC(=O)N[CH]C(=O)O + [H] | 83.9 |
| methylsulfinyl | CS(=O)NCC(=O)O | CS(=O)N[CH]C(=O)O + [H] | 84.3 |
| hydroxy | O=C(O)CNO | O=C(O)[CH]NO + [H] | 84.8 |

| substituent | molecule | product | bond dissociation enthalpy (kcal/mol) |
| --- | --- | --- | --- |
| chloro | CC(CCl)C(=O)O | C[CH]CCl + O=[C]O | 89.0 |
| dimethylphosphino | CC(CP(C)C)C(=O)O | C[CH]CP(C)C + O=[C]O | 89.1 |
| fluoro | CC(CF)C(=O)O | C[CH]CF + O=[C]O | 90.9 |
| cyclopropyl | CC(CC1CC1)C(=O)O | C[CH]CC1CC1 + O=[C]O | 91.7 |
| carboxy | CC(CC(=O)O)C(=O)O | C[CH]CC(=O)O + O=[C]O | 91.9 |
| methoxycarbonyl | COC(=O)CC(C)C(=O)O | C[CH]CC(=O)OC + O=[C]O | 92.2 |
| 2-oxopropyl | CC(=O)CCC(C)C(=O)O | C[CH]CCC(C)=O + O=[C]O | 92.4 |
| acetamido | CC(=O)NCC(C)C(=O)O | C[CH]CNC(C)=O + O=[C]O | 93.8 |

**Proton affinity**

| substituent | molecule | product | proton affinity (kcal/mol) |
| --- | --- | --- | --- |
| carboxy | CS(=O)(=O)C(=O)CCC(=O)C(=O)O | CS(=O)(=O)C(=O)CCC(=[OH+])C(=O)O | 191.7 |
| cyanomethyl | CS(=O)(=O)C(=O)CCC(=O)CC#N | CS(=O)(=O)C(=O)CCC(=[OH+])CC#N | 192.7 |
| H | CS(=O)(=O)C(=O)CCC=O | CS(=O)(=O)C(=O)CCC=[OH+] | 198.6 |
| methoxy | COC(=O)CCC(=O)S(C)(=O)=O | COC(=[OH+])CCC(=O)S(C)(=O)=O | 207.0 |
| cyclobutyl | CS(=O)(=O)C(=O)CCC(=O)C1CCC1 | CS(=O)(=O)C(=O)CCC(=[OH+])C1CCC1 | 208.8 |
| methylthio | CSC(=O)CCC(=O)S(C)(=O)=O | CSC(=[OH+])CCC(=O)S(C)(=O)=O | 209.2 |
| dimethylamino | CN(C)C(=O)CCC(=O)S(C)(=O)=O | CN(C)C(=[OH+])CCC(=O)S(C)(=O)=O | 222.8 |